# Bonds broken and formed, computed (gas phase, 298.15 K, bond dissociation enthalpies in kJ/mol, ±2 kJ/mol)

NCN1CCN(C(=O)O)CC1 + hydrogen bromide, Br -> NCBr + O=C(O)N1CCNCC1: ΔH 2.4 kJ/mol
  broken: C-N in NCN1CCN(C(=O)O)CC1 322.9, Br-H in hydrogen bromide, Br 364.7
  formed: C-Br in NCBr 285.1, N-H in O=C(O)N1CCNCC1 400.1